**Enthalpies of isomers of C8H18O2Si (computed, gas phase, 298.15 K, from a machine-learned potential, ±0.5 kcal/mol)**

isomer	relative enthalpy (kcal/mol)
CC(=O)C[C@@H](CO)[Si](C)(C)C	20.0
CC(=O)[C@@H](CO)C[Si](C)(C)C	19.0
CC(=O)C[SiH2]OCC(C)(C)C	12.5
C[Si](C)(C)O[C@@H]1CCCOC1	0.0